Enthalpies of isomers, computed (isolated molecules, 298.15 K)

C8H14O2S (±0.2 kcal/mol):

isomer	ΔH relative to the lowest isomer listed (kcal/mol)
CC(C)/C=C/C=C\S(C)(=O)=O	2.2
CC(C)/C=C\C=C/S(C)(=O)=O	4.2
CC(C)/C=C\C=C\S(C)(=O)=O	1.3
CC(C)/C=C/C=C/S(C)(=O)=O	0.0

C6H3N5O2 (±0.6 kcal/mol):

isomer	ΔH relative to the lowest isomer listed (kcal/mol)
O=[N+]([O-])c1ccnc2cnnnc12	39.4
O=[N+]([O-])c1ccc2nnncc2n1	33.1
O=[N+]([O-])c1ncc2ccnnc2n1	22.3
O=[N+]([O-])c1cnnc2nccnc12	27.9
N#C[C@H]1OCOc2nn(C#N)nc21	0.0